Computed bond strengths (isolated molecules, 298.15 K, ±0.6 kcal/mol)

**COC(O)Cc1ccccc1**

| bond | radicals formed | bond dissociation enthalpy (kcal/mol) |
| --- | --- | --- |
| C-O | [CH3] (methyl radical) + [O]C(O)Cc1ccccc1 | 84.5 |
| C-O | C[O] (methoxy radical) + O[CH]Cc1ccccc1 | 91.0 |
| C-O | CO[CH]Cc1ccccc1 + [OH] (hydroxyl radical) | 100.2 |
| C-C | CO[CH]O + [CH2]c1ccccc1 (benzyl radical) | 78.2 |
| C-C | [CH2]C(O)OC + [c]1ccccc1 (phenyl radical) | 104.9 |
| C-H | [CH2]OC(O)Cc1ccccc1 + [H] (hydrogen atom) | 97.0 |
| C-H | CO[C](O)Cc1ccccc1 + [H] (hydrogen atom) | 97.7 |
| O-H | COC([O])Cc1ccccc1 + [H] (hydrogen atom) | 106.9 |
| C-H | COC(O)[CH]c1ccccc1 + [H] (hydrogen atom) | 93.9 |
| C-H | COC(O)Cc1[c]cccc1 + [H] (hydrogen atom) | 112.6 |
| C-H | COC(O)Cc1c[c]ccc1 + [H] (hydrogen atom) | 112.5 |
| C-H | COC(O)Cc1cc[c]cc1 + [H] (hydrogen atom) | 112.8 |

**CC(C)c1[nH]nc(C(O)C(F)F)c1C(F)(F)F**

| bond | radicals formed | bond dissociation enthalpy (kcal/mol) |
| --- | --- | --- |
| C-C | [CH3] (methyl radical) + C[CH]c1[nH]nc(C(O)C(F)F)c1C(F)(F)F | 77.7 |
| C-C | C[CH]C (isopropyl radical) + OC(c1n[nH][c]c1C(F)(F)F)C(F)F | 111.7 |
| C-C | CC(C)c1[nH]n[c]c1C(F)(F)F + O[CH]C(F)F | 106.3 |
| C-O | CC(C)c1[nH]nc([CH]C(F)F)c1C(F)(F)F + [OH] (hydroxyl radical) | 87.0 |
| C-C | CC(C)c1[nH]nc([CH]O)c1C(F)(F)F + F[CH]F | 78.6 |
| C-F | CC(C)c1[nH]nc(C(O)[CH]F)c1C(F)(F)F + [F] (fluorine atom) | 121.6 |
| C-C | CC(C)c1[c]c(C(O)C(F)F)n[nH]1 + F[C](F)F | 118.1 |
| C-F | CC(C)c1[nH]nc(C(O)C(F)F)c1[C](F)F + [F] (fluorine atom) | 122.0 |
| C-H | [CH2]C(C)c1[nH]nc(C(O)C(F)F)c1C(F)(F)F + [H] (hydrogen atom) | 102.1 |
| C-H | C[C](C)c1[nH]nc(C(O)C(F)F)c1C(F)(F)F + [H] (hydrogen atom) | 88.2 |
| N-H | CC(C)C1=C(C(F)(F)F)C(C(O)C(F)F)=N[N]1 + [H] (hydrogen atom) | 106.9 |
| C-H | CC(C)c1[nH]nc([C](O)C(F)F)c1C(F)(F)F + [H] (hydrogen atom) | 87.8 |
| O-H | CC(C)c1[nH]nc(C([O])C(F)F)c1C(F)(F)F + [H] (hydrogen atom) | 111.0 |
| C-H | CC(C)c1[nH]nc(C(O)[C](F)F)c1C(F)(F)F + [H] (hydrogen atom) | 102.5 |

**C=CONc1nc(C(C)C)nnc1S**

| bond | radicals formed | bond dissociation enthalpy (kcal/mol) |
| --- | --- | --- |
| C-O | [CH]=C (vinyl radical) + CC(C)c1nnc(S)c(N[O])n1 | 68.9 |
| N-O | C=C[O] + CC(C)c1nnc(S)c([NH])n1 | 23.5 |
| C-N | C=CO[NH] + CC(C)c1n[c]c(S)nn1 | 82.5 |
| C-C | C=CONc1n[c]nnc1S + C[CH]C (isopropyl radical) | 103.4 |
| C-C | C=CONc1nc([CH]C)nnc1S + [CH3] (methyl radical) | 78.1 |
| C-S | C=CONc1[c]nnc(C(C)C)n1 + [SH] (sulfanyl radical) | 84.4 |
| C-H | [CH]=CONc1nc(C(C)C)nnc1S + [H] (hydrogen atom) | 114.0 |
| C-H | C=[C]ONc1nc(C(C)C)nnc1S + [H] (hydrogen atom) | 112.3 |
| N-H | C=CO[N]c1nc(C(C)C)nnc1S + [H] (hydrogen atom) | 80.0 |
| C-H | C=CONc1nc([C](C)C)nnc1S + [H] (hydrogen atom) | 86.0 |
| C-H | [CH2]C(C)c1nnc(S)c(NOC=C)n1 + [H] (hydrogen atom) | 102.6 |
| S-H | C=CONc1nc(C(C)C)nnc1[S] + [H] (hydrogen atom) | 82.5 |